One bond to hydrogen stretched or pressed, calculated positions (Å) and forces (eV/Å, ±0.009). Atoms in the order of the SMILES, hydrogens last

molecule,bond,relaxed length (Å),length (Å),"force on H, away from its neighbour (eV/Å)",energy above the relaxed shape (eV)
C=C[C@@H](O/C=C\S)c1ccc(F)cc1,C13–H24,1.080,1.296,-4.256,0.563
C=CCN(C=O)CO,C2–H11,1.085,1.193,-2.732,0.164
NCCOC(=O)/C=C/C1CC1,C2–H15,1.090,1.309,-3.896,0.522
O=C=C(CCF)c1ccccc1,C10–H19,1.080,1.404,-4.788,1.045

C=C[C@@H](O/C=C\S)c1ccc(F)cc1:

25
positions, forces
C 0.855 0.150 -3.250 0.010 -0.014 -0.036
C 0.180 0.506 -2.162 -0.007 0.012 0.027
C 0.681 0.274 -0.771 0.009 0.008 -0.028
O 0.741 1.556 -0.144 -0.010 0.005 -0.008
C 1.316 1.559 1.093 0.007 -0.013 0.002
C 1.448 2.691 1.784 -0.008 0.026 -0.007
S 0.929 4.274 1.246 0.000 -0.010 0.013
C -0.222 -0.675 -0.014 -0.010 -0.068 0.027
C 0.036 -2.042 -0.040 0.038 -0.014 -0.018
C -0.803 -2.939 0.611 0.039 0.055 -0.034
C -1.899 -2.438 1.287 -0.284 -0.018 0.192
F -2.711 -3.294 1.928 0.026 -0.016 -0.022
C -2.185 -1.086 1.335 -3.018 1.326 1.892
C -1.336 -0.203 0.676 -0.185 0.110 0.107
H 1.831 -0.314 -3.179 -0.011 0.007 0.003
H 0.451 0.308 -4.240 0.005 -0.002 0.015
H -0.797 0.971 -2.235 -0.001 -0.001 -0.003
H 1.689 -0.151 -0.820 -0.006 0.007 0.008
H 1.653 0.608 1.482 0.004 -0.003 -0.004
H 1.909 2.665 2.758 0.006 -0.002 0.009
H 0.530 3.879 0.033 -0.002 -0.002 -0.005
H 0.901 -2.414 -0.574 -0.012 0.003 0.007
H -0.615 -4.003 0.604 -0.014 0.008 0.011
H -3.223 -0.671 1.991 3.401 -1.401 -2.141
H -1.533 0.859 0.712 0.019 -0.001 -0.007

C=CCN(C=O)CO:

17
positions, forces
C -1.505 1.148 0.957 -0.135 -0.010 -0.014
C -1.871 0.115 0.203 -2.434 -0.430 -0.409
C -0.932 -0.856 -0.454 -0.075 -0.048 -0.051
N 0.473 -0.566 -0.266 -0.044 0.037 -0.012
C 1.242 -1.278 0.582 0.056 -0.016 0.037
O 2.422 -1.037 0.787 -0.036 -0.007 -0.011
C 1.118 0.535 -0.967 0.002 -0.014 0.008
O 1.625 1.505 -0.096 -0.002 -0.004 -0.003
H -0.464 1.376 1.141 0.016 -0.014 -0.013
H -2.249 1.797 1.394 0.004 0.006 0.006
H -3.028 -0.096 0.001 2.652 0.475 0.453
H -1.144 -0.898 -1.526 0.000 0.001 0.009
H -1.119 -1.862 -0.072 -0.001 0.003 0.006
H 0.711 -2.101 1.080 -0.001 0.004 -0.007
H 1.917 0.121 -1.586 -0.004 -0.001 0.001
H 0.371 1.013 -1.594 0.003 0.011 0.000
H 2.329 1.062 0.393 -0.001 0.007 0.000

NCCOC(=O)/C=C/C1CC1:

24
positions, forces
N 3.452 -0.807 0.315 0.146 0.110 0.168
C 3.067 -0.142 1.552 2.745 0.691 1.571
C 2.262 1.127 1.379 0.213 0.105 0.106
O 1.034 0.760 0.733 0.033 -0.076 0.002
C 0.252 1.797 0.374 -0.006 0.066 0.005
O 0.552 2.949 0.577 -0.012 -0.050 -0.010
C -0.997 1.386 -0.288 0.011 0.018 -0.006
C -1.364 0.113 -0.474 0.034 -0.011 0.030
C -2.606 -0.303 -1.125 -0.020 0.005 -0.027
C -3.313 -1.535 -0.607 -0.024 0.005 0.002
C -2.607 -1.589 -1.921 -0.013 0.000 -0.018
H 4.042 -0.199 -0.238 -0.004 -0.005 0.002
H 2.627 -0.990 -0.241 -0.040 -0.003 0.034
H 2.497 -0.848 2.156 0.157 0.028 0.097
H 4.150 0.152 2.225 -3.245 -0.856 -1.980
H 2.035 1.596 2.337 0.006 -0.009 0.000
H 2.787 1.852 0.759 -0.002 0.002 0.002
H -1.616 2.209 -0.616 -0.003 -0.004 -0.001
H -0.710 -0.676 -0.117 -0.011 0.002 -0.007
H -3.234 0.495 -1.495 0.003 -0.012 0.008
H -4.391 -1.517 -0.606 0.009 -0.002 0.002
H -2.862 -2.041 0.233 0.004 -0.007 0.004
H -3.201 -1.610 -2.822 0.015 0.003 0.022
H -1.676 -2.133 -1.973 0.005 0.003 -0.005

O=C=C(CCF)c1ccccc1:

21
positions, forces
O -2.711 -0.994 2.160 -0.012 0.003 0.012
C -1.926 -0.891 1.311 0.033 -0.001 -0.036
C -1.031 -0.789 0.342 -0.016 -0.002 0.026
C -1.300 -1.545 -0.939 0.021 0.013 0.014
C -1.701 -0.603 -2.055 -0.020 0.004 -0.027
F -1.816 -1.318 -3.238 0.005 -0.004 -0.003
C 0.169 0.043 0.547 -0.046 -0.021 -0.002
C 1.211 0.020 -0.382 -0.051 0.040 0.121
C 2.351 0.794 -0.187 0.342 0.163 -0.074
C 2.474 1.601 0.934 3.357 2.281 0.578
C 1.439 1.631 1.866 0.259 0.253 0.159
C 0.300 0.866 1.674 0.041 -0.055 -0.118
H -2.091 -2.278 -0.790 -0.009 -0.009 0.003
H -0.408 -2.098 -1.234 0.003 -0.008 -0.004
H -0.959 0.179 -2.207 0.010 0.003 0.001
H -2.667 -0.143 -1.848 -0.006 0.004 0.012
H 1.144 -0.605 -1.262 0.022 0.006 -0.013
H 3.144 0.762 -0.922 -0.008 -0.013 0.001
H 3.625 2.382 1.127 -3.925 -2.661 -0.659
H 1.518 2.257 2.743 -0.013 -0.012 -0.007
H -0.499 0.911 2.405 0.013 0.015 0.013